Computed electron affinities of radicals (gas phase, 298.15 K, ±0.02 eV)

| radical | anion | electron affinity (eV) |
| --- | --- | --- |
| CSC(=O)[CH]S(C)(=O)=O | CSC(=O)[CH-]S(C)(=O)=O | 3.332 |
| [CH2]S(=O)(=O)CC(=O)SC | [CH2-]S(=O)(=O)CC(=O)SC | 2.515 |